**Heats of reaction, calculated (gas phase, 298.15 K, from a machine-learned potential, ±0.02 eV)**

reaction: type, ΔH (eV)
- c1cnc2c(c1)CCC2 + O[N+](=O)[O-] (nitric acid) ⇌ O=[N+]([O-])c1ccc2c(n1)CCC2 + O (water): nitration of the aromatic ring with nitric acid, -1.284
- c1cnc2c(c1)CCC2 + O[N+](=O)[O-] (nitric acid) ⇌ O=[N+]([O-])c1ccnc2c1CCC2 + O (water): nitration of the aromatic ring with nitric acid, -1.254
- c1cnc2c(c1)CCC2 + ClCl (chlorine) ⇌ ClC1Cc2cccnc2C1 + Cl (hydrogen chloride): chlorination of a saturated carbon, -1.324
- c1cnc2c(c1)CCC2 + ClCl (chlorine) ⇌ Clc1cnc2c(c1)CCC2 + Cl (hydrogen chloride): chlorination of the aromatic ring, -1.244
- N#CC1CCC(N)C1 + O (water) ⇌ NC(=O)C1CCC(N)C1: addition of water to the C≡N bond, -0.810
- N#CC1CCC(N)C1 + ClCl (chlorine) ⇌ N#CC1CC(N)CC1Cl + Cl (hydrogen chloride): chlorination of a saturated carbon, -1.233
- N#CC1CCC(N)C1 + C (methane) ⇌ C#N (hydrogen cyanide) + CC1CCC(N)C1: exchange of groups with methane, 0.478
- N#CC1CCC(N)C1 + ClCl (chlorine) ⇌ N#CC1CCC(N)(Cl)C1 + Cl (hydrogen chloride): chlorination of a saturated carbon, -1.564
- N#CCNC(=O)CN + O (water) ⇌ N#CCN + NCC(=O)O (glycine): hydrolysis of the C(=O)-N bond, 0.229
- N#CCNC(=O)CN + ClCl (chlorine) ⇌ N#CCNC(=O)C(N)Cl + Cl (hydrogen chloride): chlorination of a saturated carbon, -1.293
- N#CCNC(=O)CN + C (methane) ⇌ CC#N (acetonitrile) + CNC(=O)CN: exchange of groups with methane, -0.022
- N#CCNC(=O)CN + ClCl (chlorine) ⇌ N#CC(Cl)NC(=O)CN + Cl (hydrogen chloride): chlorination of a saturated carbon, -1.106
- NCC1CCCC(O)N1 ⇌ NCC1CCCC(=O)N1 + [H][H] (hydrogen): loss of hydrogen from the alcohol, 0.075
- NCC1CCCC(O)N1 + ClCl (chlorine) ⇌ NCC1NC(O)CCC1Cl + Cl (hydrogen chloride): chlorination of a saturated carbon, -1.362
- NCC1CCCC(O)N1 + C (methane) ⇌ CC1CCCC(O)N1 + CN (methylamine): exchange of groups with methane, 0.241
- NCC1CCCC(O)N1 ⇌ NCC1CCC=CN1 + O (water): loss of water, 0.457
- NC(=O)C1C=N1 + [H][H] (hydrogen) ⇌ NC(=O)C1CN1: hydrogenation of the C=N bond, -1.560
- NC(=O)C1C=N1 + ClCl (chlorine) ⇌ NC(=O)C1(Cl)C=N1 + Cl (hydrogen chloride): chlorination of a saturated carbon, -1.164
- NC(=O)C1C=N1 + C (methane) ⇌ CC1C=N1 + NC=O (formamide): exchange of groups with methane, 0.408
- NC(=O)C1C=N1 + O (water) ⇌ N (ammonia) + O=C(O)C1C=N1: hydrolysis of the C(=O)-N bond, 0.095
- CC(C)CC=CCC=O + CO (methanol) ⇌ COC(O)CC=CCC(C)C: addition of methanol to the carbonyl group, -0.518
- CC(C)CC=CCC=O + C=CC=C (1,3-butadiene) ⇌ CC(C)CC1CC=CCC1CC=O: Diels-Alder reaction with 1,3-butadiene, -1.643
- CC(C)CC=CCC=O + CN (methylamine) ⇌ CN=CCC=CCC(C)C + O (water): imine formation with methylamine, -0.199
- CC(C)CC=CCC=O + [H][H] (hydrogen) ⇌ CC(C)CC=CCCO: hydrogenation of the C=O bond, -0.795
- C=CC(C=O)OC + O (water) ⇌ C=CC(OC)C(O)O: hydration of the carbonyl group, -0.421
- C=CC(C=O)OC + C=CC=C (1,3-butadiene) ⇌ COC(C=O)C1CC=CCC1: Diels-Alder reaction with 1,3-butadiene, -1.762
- C=CC(C=O)OC + O (water) ⇌ COC(C=O)CCO: addition of water to the C=C bond, -0.449
- C=CC(C=O)OC + NO (hydroxylamine) ⇌ C=CC(C=NO)OC + O (water): oxime formation, -0.579
- CC(=O)C1CC1NN + [H][H] (hydrogen) ⇌ CC(=O)CCCNN: opening of the three-membered ring with hydrogen, -1.368
- CC(=O)C1CC1NN + ClCl (chlorine) ⇌ NNC1CC1C(=O)CCl + Cl (hydrogen chloride): chlorination of a saturated carbon, -1.078
- CC(=O)C1CC1NN + NO (hydroxylamine) ⇌ CC(=NO)C1CC1NN + O (water): oxime formation, -0.298
- CC(=O)C1CC1NN + [H][H] (hydrogen) ⇌ CC(=O)CC(C)NN: opening of the three-membered ring with hydrogen, -1.407
- CC1(NO)CC1 + [H][H] (hydrogen) ⇌ CCC(C)NO: opening of the three-membered ring with hydrogen, -1.506
- CC1(NO)CC1 + ClCl (chlorine) ⇌ CC1(NO)CC1Cl + Cl (hydrogen chloride): chlorination of a saturated carbon, -1.199
- CC1(NO)CC1 + ClCl (chlorine) ⇌ ONC1(CCl)CC1 + Cl (hydrogen chloride): chlorination of a saturated carbon, -1.292
- CC1(NO)CC1 + [H][H] (hydrogen) ⇌ CC(C)(C)NO: opening of the three-membered ring with hydrogen, -1.670
- CC(C)(C)n1cnnc1 + ClCl (chlorine) ⇌ CC(C)(C)n1cnnc1Cl + Cl (hydrogen chloride): chlorination of the aromatic ring, -1.096
- CC(C)(C)n1cnnc1 + C (methane) ⇌ CC (ethane) + CC(C)n1cnnc1: exchange of groups with methane, 0.232
- CC(C)(C)n1cnnc1 + ClCl (chlorine) ⇌ CC(C)(CCl)n1cnnc1 + Cl (hydrogen chloride): chlorination of a saturated carbon, -1.156
- CC(C)(C)n1cnnc1 + O[N+](=O)[O-] (nitric acid) ⇌ CC(C)(C)n1cnnc1[N+](=O)[O-] + O (water): nitration of the aromatic ring with nitric acid, -0.807
- FC(F)(F)CC=CS + C (methane) ⇌ CC(F)(F)F + CC=CS: exchange of groups with methane, 0.036
- FC(F)(F)CC=CS + [H][H] (hydrogen) ⇌ FC(F)(F)CCCS: hydrogenation of the C=C bond, -1.259
- FC(F)(F)CC=CS + Cl (hydrogen chloride) ⇌ FC(F)(F)CC(Cl)CS: addition of hydrogen chloride to the C=C bond, -0.587
- FC(F)(F)CC=CS + BrBr (bromine) ⇌ FC(F)(F)CC(Br)C(S)Br: addition of bromine to the C=C bond, -1.014
- COC(C)(C)CN + ClCl (chlorine) ⇌ COC(C)(CN)CCl + Cl (hydrogen chloride): chlorination of a saturated carbon, -1.173
- COC(C)(C)CN + C (methane) ⇌ CN (methylamine) + COC(C)(C)C: exchange of groups with methane, 0.218
- COC(C)(C)CN + C (methane) ⇌ CC (ethane) + COC(C)CN: exchange of groups with methane, 0.211
- COC(C)(C)CN + ClCl (chlorine) ⇌ CC(C)(CN)OCCl + Cl (hydrogen chloride): chlorination of a saturated carbon, -1.383